Deprotonation enthalpies of C=C(COC=CC(C)=O)C(=O)OC (computed, gas phase, 298.15 K, ±0.6 kcal/mol)

ion formed: atom, deprotonation enthalpy (kcal/mol)
- C=C(COC=CC([CH2-])=O)C(=O)OC: C, 364.4